## Conformers of c1ccc2cc(CCCC3CCCCC3)ccc2c1, calculated (gas phase, atoms numbered as in the SMILES, hydrogens last, from a machine-learned potential, ±0.4 kJ/mol)

conformer  shape                                                                                             energy above the lowest (kJ/mol)
1          C5-C6-C7-C8 108°; C6-C7-C8-C9 -64°; C7-C8-C9-C10 -173°; C8-C9-C10-C11 -64°; C9 on C10 equatorial  0.00
2          C5-C6-C7-C8 118°; C6-C7-C8-C9 -80°; C7-C8-C9-C10 65°; C8-C9-C10-C11 -177°; C9 on C10 equatorial   1.64
3          C5-C6-C7-C8 -103°; C6-C7-C8-C9 175°; C7-C8-C9-C10 58°; C8-C9-C10-C11 -179°; C9 on C10 equatorial  1.71
4          C5-C6-C7-C8 -93°; C6-C7-C8-C9 -176°; C7-C8-C9-C10 -56°; C8-C9-C10-C11 -57°; C9 on C10 equatorial  1.86
5          C5-C6-C7-C8 98°; C6-C7-C8-C9 180°; C7-C8-C9-C10 176°; C8-C9-C10-C11 61°; C9 on C10 equatorial     4.24